Electron affinities of radicals (computed, gas phase, 298.15 K, from a machine-learned potential, ±0.5 kcal/mol)

{"radical": "[NH]C(=O)c1cnc(C2CC2)nc1", "anion": "[NH-]C(=O)c1cnc(C2CC2)nc1", "electron_affinity_kcal_per_mol": 78.4}